**Heats of reaction, computed (gas phase, 298.15 K, from a machine-learned potential, ±0.6 kcal/mol)**

{"reaction": "C=CN=[N+]=[N-] + C#C = C=Cn1ccnn1", "type": "addition of acetylene to the azide", "delta_h_kcal_per_mol": -64.0}
{"reaction": "C=CN=[N+]=[N-] + C=CC=C = [N-]=[N+]=NC1CC=CCC1", "type": "Diels-Alder reaction with 1,3-butadiene", "delta_h_kcal_per_mol": -39.0}
{"reaction": "OCc1cc(CO)on1 + ClCl = OCc1cc(C(O)Cl)no1 + Cl", "type": "chlorination of a saturated carbon", "delta_h_kcal_per_mol": -31.8}
{"reaction": "OCc1cc(CO)on1 + C = CO + Cc1cc(CO)no1", "type": "exchange of groups with methane", "delta_h_kcal_per_mol": 2.3}
{"reaction": "O=CCNCBr + ClCl = O=CCNC(Cl)Br + Cl", "type": "chlorination of a saturated carbon", "delta_h_kcal_per_mol": -25.9}
{"reaction": "O=CCNCBr + CN = CN=CCNCBr + O", "type": "imine formation with methylamine", "delta_h_kcal_per_mol": -5.9}
{"reaction": "O=C(O)CC1CSCS1 + OO = O=C(O)CC1CS(=O)CS1 + O", "type": "oxidation of the sulfur atom with hydrogen peroxide", "delta_h_kcal_per_mol": -52.1}
{"reaction": "O=C(O)CC1CSCS1 + CO = COC(=O)CC1CSCS1 + O", "type": "esterification with methanol", "delta_h_kcal_per_mol": -5.0}
{"reaction": "CC(=N)CCC#N + [H][H] = CC(N)CCC#N", "type": "hydrogenation of the C=N bond", "delta_h_kcal_per_mol": -20.2}
{"reaction": "CC(=N)CCC#N + ClCl = CC(=N)CC(Cl)C#N + Cl", "type": "chlorination of a saturated carbon", "delta_h_kcal_per_mol": -23.3}
{"reaction": "C=CC(S)SC=CSC + O = C=CC(S)SC(O)CSC", "type": "addition of water to the C=C bond", "delta_h_kcal_per_mol": -10.5}
{"reaction": "C=CC(S)SC=CSC + BrBr = CSC=CSC(S)C(Br)CBr", "type": "addition of bromine to the C=C bond", "delta_h_kcal_per_mol": -29.4}